## Calculated isomers (isolated molecules, 298.15 K)

### C12H20F3N (±0.011 eV)

isomer                                             relative enthalpy (eV)
CC(C)(CC(F)F)[C@@H]1C[C@@H]2[C@@H](CN1)[C@]2(C)F   1.192
CC(C)(CC(F)F)[C@@H]1C[C@@H]2[C@@H](CN1)[C@@]2(C)F  1.185
CC(C)(CC(F)F)[C@@H]1C[C@H]2[C@@H](CN1)[C@]2(C)F    0.004
CC(C)(CC(F)F)[C@@H]1C[C@@H]2[C@H](CN1)[C@]2(C)F    0.000

### C8H13NO2 (±0.009 eV)

isomer                   relative enthalpy (eV)
C=C[C@@H](C=O)OC/C=C\CN  0.074
C=C[C@@H](C=O)OC/C=C/CN  0.000

### C8H14N2O3 (±0.02 eV)

isomer                   relative enthalpy (eV)
CC(=O)ON1CCN(C(C)=O)CC1  2.155
COC(=O)N1CCN(C(C)=O)CC1  0.634
CC(=O)OC1CCN(C(N)=O)CC1  0.000

### C13H17BN4O6 (±0.04 eV)

isomer                                                             relative enthalpy (eV)
C[C@@H]1CC[C@@](B(O)O)([N+](=O)[O-])[C@](C)(C(=O)Nc2nc(C#N)co2)C1  1.096
N[C@](B(O)O)([C@H](O)Oc1ccc2c(c1)CCN2)[C@@H](O)c1cnno1             0.639
COc1cccc(C(=O)O[C@@H](OC)[C@H](CB(O)O)c2nn[nH]n2)c1                0.000

### C10H15FN2O5S (±0.013 eV)

isomer                                                  relative enthalpy (eV)
CC(C)(C)/C(=N/O/C=N/O)[C@@H]1O[C@](S)(C(=O)O)[C@H]1F    0.141
CC(C)(C)/C(=N/O/C=N/O)[C@@H]1O[C@@](S)(C(=O)O)[C@@H]1F  0.125
CC(C)(C)/C(=N/O/C=N\O)[C@@H]1O[C@](S)(C(=O)O)[C@H]1F    0.047
CC(C)(C)/C(=N/O/C=N\O)[C@@H]1O[C@@](S)(C(=O)O)[C@@H]1F  0.000

### C6H13N3O2 (±0.02 eV)

isomer                    relative enthalpy (eV)
CCN1CCN([N+](=O)[O-])CC1  3.916
NCN1CCC([N+](=O)[O-])CC1  3.150
CC(=O)ON1CCN(N)CC1        2.708
CC(=O)NN1CCN(O)CC1        2.589
CON1CCN(C(N)=O)CC1        1.718
COC(=O)N1CCN(N)CC1        1.174
NC(=O)N1CCN(CO)CC1        0.153
NCN1CCN(C(=O)O)CC1        0.000

### C11H14N2 (±0.02 eV)

isomer                       relative enthalpy (eV)
CN(C)CC#Cc1ccc(N)cc1         1.914
C=C(C)c1nccc(C2CCC2)n1       1.068
C(=N\[C@@H]1CCCN1)/c1ccccc1  0.532
CC(C)(C)c1ccc2cn[nH]c2c1     0.070
Cc1cccc2cc(N(C)C)[nH]c12     0.046
CC[C@@H](N)Cc1ccc(C#N)cc1    0.000

### C11H11FO2 (±0.03 eV)

isomer                        relative enthalpy (eV)
Fc1ccc(CO/C=C/[C@@H]2CO2)cc1  2.315
CC#CC(O)(O)Cc1ccc(F)cc1       1.491
COCC(=O)/C=C/c1ccc(F)cc1      1.176
CCC(=O)CC(=O)c1ccc(F)cc1      0.000